Bond dissociation enthalpies of FC(F)(F)n1cncn1, computed (gas phase, 298.15 K, ±0.5 kcal/mol)

| bond | radicals formed | bond dissociation enthalpy (kcal/mol) |
| --- | --- | --- |
| C-N | F[C](F)F + C1=NC=N[N]1 | 99.1 |
| C-H | FC(F)(F)n1cn[c]n1 + [H] (hydrogen atom) | 119.6 |
| C-H | FC(F)(F)n1[c]ncn1 + [H] (hydrogen atom) | 119.6 |
| C-F | [F] (fluorine atom) + F[C](F)n1cncn1 | 124.9 |